**Geometry and vibrations, calculated (gas phase, Å, at the energy minimum)**

CC(=O)C[C@H](O)/C=C/C1CC1, C9H14O2:

25
C9H14O2
C -1.360 -1.366 0.098
H 0.793 -2.245 1.172
H -3.205 -4.107 1.210
O 0.917 -1.326 0.910
C -3.113 -3.099 0.819
C 1.142 1.127 -0.266
H 3.492 2.506 -0.238
H 0.395 -1.895 -0.998
H 1.188 4.579 -0.101
C 0.330 0.216 -0.801
H -3.561 -2.387 1.512
C 0.113 -1.154 -0.239
H -3.656 -3.014 -0.123
H 1.696 0.866 0.629
H 1.630 3.377 1.194
C 2.724 3.096 -0.714
H 3.059 3.703 -1.540
H -1.992 -1.167 -0.772
H 0.781 2.715 -1.701
C -1.664 -2.757 0.607
H -1.659 -0.649 0.869
H -0.232 0.450 -1.700
O -0.781 -3.558 0.845
C 1.351 2.476 -0.813
C 1.610 3.616 0.141

Frequencies (harmonic, cm-1): 33, 43, 78, 84, 103, 125, 160, 209, 274, 324, 333, 395, 436, 465, 516, 558, 590, 664, 782, 800, 832, 838, 863, 889, 921, 931, 972, 986, 994, 1022, 1051, 1076, 1096, 1131, 1148, 1194, 1195, 1205, 1220, 1238, 1257, 1290, 1327, 1344, 1385, 1403, 1412, 1435, 1456, 1473, 1473, 1486, 1514, 1730, 1761, 2985, 3030, 3046, 3075, 3117, 3141, 3145, 3149, 3160, 3165, 3169, 3232, 3245, 3784
Zero-point energy: 134.3 kcal/mol
Entropy at 298.15 K (vibrations below 60 cm^-1 counted as 60): 463.2 J/(mol K)
Rotational constants (GHz): 3.494, 0.382, 0.364

CC(=O)C[C@H](O)/C=C/C=O, C7H10O3:

20
C7H10O3
O -1.218 0.817 1.051
H 0.872 -3.261 1.374
H 1.796 -2.735 2.802
H -0.970 0.612 1.959
H 0.729 1.423 0.748
H -0.188 -1.343 -0.136
C -0.291 1.212 -1.088
H -0.678 1.972 -3.543
H 0.570 1.242 -1.751
C 1.552 -2.506 1.770
C 0.547 -0.659 0.296
O -2.666 2.287 -3.490
O 0.663 -0.492 2.671
H -2.376 1.547 -0.945
H 1.439 -0.718 -0.333
C -0.024 0.758 0.307
C -1.622 1.969 -2.966
C -1.491 1.559 -1.564
H 2.453 -2.532 1.157
C 0.903 -1.153 1.682

Frequencies (harmonic, cm-1): 36, 47, 83, 102, 138, 154, 196, 226, 316, 331, 361, 460, 508, 547, 552, 602, 675, 807, 843, 869, 935, 987, 1006, 1014, 1023, 1094, 1130, 1176, 1195, 1218, 1241, 1284, 1318, 1345, 1385, 1404, 1419, 1436, 1453, 1473, 1486, 1698, 1753, 1764, 2910, 2993, 3034, 3047, 3080, 3118, 3139, 3167, 3216, 3785
Zero-point energy: 100.9 kcal/mol
Entropy at 298.15 K (vibrations below 60 cm^-1 counted as 60): 440.2 J/(mol K)
Rotational constants (GHz): 4.137, 0.484, 0.453

CC(=O)C[C@H](O)/C=C\F, C6H9FO2:

18
C6H9FO2
C 0.866 -1.373 -2.362
H -1.955 1.312 1.770
O 0.673 -2.256 -0.162
F 1.062 2.548 1.319
C -0.903 1.322 1.528
H 1.200 -2.372 -2.621
C -0.251 2.470 1.617
H 1.664 -0.656 -2.554
H -1.125 0.066 -0.889
H 0.018 -1.083 -2.982
H -0.687 -1.827 1.327
O -1.128 -1.005 1.567
C -0.285 0.029 1.096
H 0.711 -0.064 1.537
H 0.458 0.814 -0.779
H -0.663 3.419 1.918
C -0.141 -0.028 -0.422
C 0.486 -1.315 -0.908

Frequencies (harmonic, cm-1): 25, 54, 84, 110, 153, 192, 281, 326, 411, 430, 476, 556, 570, 609, 724, 760, 830, 863, 922, 948, 986, 1004, 1090, 1098, 1135, 1197, 1224, 1242, 1289, 1348, 1380, 1391, 1406, 1439, 1464, 1473, 1486, 1727, 1761, 3024, 3036, 3047, 3083, 3118, 3167, 3209, 3241, 3779
Zero-point energy: 90.3 kcal/mol
Entropy at 298.15 K (vibrations below 60 cm^-1 counted as 60): 416.3 J/(mol K)
Rotational constants (GHz): 2.625, 0.917, 0.755

CC(=O)C[C@H](O)/C=C/N, C6H11NO2:

20
C6H11NO2
H 0.386 1.122 -1.156
H -0.274 2.022 3.668
H -0.444 0.666 4.610
O -1.993 0.191 -0.376
O -0.738 -1.481 -2.238
C -0.733 -0.115 0.207
H 1.172 -1.412 -3.866
C 0.250 -0.801 -2.039
H 1.357 -0.100 -0.361
H 1.622 0.224 -3.318
H 2.298 -1.177 -2.507
N -0.064 1.042 3.759
C 0.381 0.081 -0.819
C -0.539 0.769 1.390
C -0.356 0.289 2.623
H -2.093 -0.422 -1.113
C 1.405 -0.796 -3.003
H -0.719 -1.160 0.537
H -0.365 -0.781 2.792
H -0.553 1.839 1.210

Frequencies (harmonic, cm-1): 40, 66, 84, 105, 152, 218, 240, 317, 328, 354, 453, 456, 520, 530, 574, 641, 664, 819, 829, 864, 954, 966, 981, 1050, 1083, 1104, 1141, 1194, 1199, 1245, 1285, 1331, 1340, 1371, 1380, 1402, 1437, 1463, 1473, 1486, 1657, 1742, 1760, 3001, 3030, 3046, 3076, 3116, 3146, 3165, 3169, 3561, 3666, 3767
Zero-point energy: 105.8 kcal/mol
Entropy at 298.15 K (vibrations below 60 cm^-1 counted as 60): 425.2 J/(mol K)
Rotational constants (GHz): 3.750, 0.694, 0.625

CC(=O)C[C@H](O)/C=C\N, C6H11NO2:

20
C6H11NO2
H -2.087 -0.501 -0.944
H 2.778 -1.174 -2.163
C -1.808 -0.142 0.036
H 0.466 -1.333 -0.918
H -3.276 0.182 2.913
H -1.639 0.356 2.585
C 0.514 -0.241 -0.858
O 0.060 -0.305 1.518
C -0.380 0.243 0.272
N -2.583 0.467 2.245
H 0.950 0.046 1.644
H -3.784 -0.299 0.720
H 2.579 0.480 -2.711
C 1.963 0.153 -0.696
H 3.903 0.086 -1.589
O 2.378 0.670 0.323
H 0.155 0.139 -1.818
C -2.766 -0.031 0.967
C 2.874 -0.132 -1.858
H -0.297 1.336 0.333

Frequencies (harmonic, cm-1): 32, 55, 105, 117, 137, 241, 295, 333, 344, 422, 437, 479, 578, 601, 606, 675, 712, 731, 823, 856, 936, 959, 978, 1021, 1079, 1099, 1119, 1192, 1223, 1234, 1265, 1330, 1341, 1391, 1403, 1414, 1440, 1472, 1477, 1486, 1655, 1719, 1760, 2978, 3030, 3047, 3075, 3117, 3166, 3180, 3204, 3548, 3677, 3755
Zero-point energy: 106.3 kcal/mol
Entropy at 298.15 K (vibrations below 60 cm^-1 counted as 60): 417.4 J/(mol K)
Rotational constants (GHz): 4.505, 0.770, 0.683